Calculated bonds broken and formed (isolated molecules, 298.15 K, bond dissociation enthalpies in kcal/mol, ±0.5 kcal/mol):

CC(C)c1ccccn1 + OO → CC(C)c1ncccc1O + O
Broken: C-H in CC(C)c1ccccn1 112.7, O-O in OO 50.1
Formed: C-O in CC(C)c1ncccc1O 110.2, H-O in O 118.6
ΔH = 162.8 - 228.8 = -66.0 kcal/mol

CC(C)c1cccnc1 + CCl → Cc1ccncc1C(C)C + Cl
Broken: C-H in CC(C)c1cccnc1 111.3, C-Cl in CCl 83.6
Formed: C-C in Cc1ccncc1C(C)C 101.3, H-Cl in Cl 103.0
ΔH = 194.9 - 204.3 = -9.4 kcal/mol

CCc1ncccc1O + BrBr → CCBr + Oc1cccnc1Br
Broken: C-C in CCc1ncccc1O 97.5, Br-Br in BrBr 46.0
Formed: C-Br in CCBr 70.9, C-Br in Oc1cccnc1Br 78.8
ΔH = 143.5 - 149.7 = -6.2 kcal/mol

CN(C)c1cccnc1 + Br → CBr + CNc1cccnc1
Broken: C-N in CN(C)c1cccnc1 70.0, Br-H in Br 87.2
Formed: C-Br in CBr 70.2, N-H in CNc1cccnc1 88.7
ΔH = 157.2 - 158.9 = -1.7 kcal/mol